**Conformers, computed (gas phase, atoms numbered as in the SMILES, hydrogens last, from a machine-learned potential, ±0.4 kJ/mol)**

**C[Si](C)(C)[C@@H]1CCC[C@@H](Cl)C[C@@H]1/C=N\O**

conformer: shape | ΔE (kJ/mol)
1: C1-Si2-C5-C6 -164°; C11-C12-C13-N14 74°; C13-N14-O15-H37 179° | 0.0
2: C1-Si2-C5-C6 176°; C11-C12-C13-N14 98°; C13-N14-O15-H37 179° | 0.9

**Cc1ccc([C@@H](O)CBr)cc1**

1: C4-C5-C6-O7 149°; C5-C6-O7-H18 173°; C5-C6-C8-Br9 179° | 0.0
2: C4-C5-C6-O7 173°; C5-C6-O7-H18 76°; C5-C6-C8-Br9 -67° | 5.9
3: C4-C5-C6-O7 144°; C5-C6-O7-H18 -61°; C5-C6-C8-Br9 172° | 7.9
4: C4-C5-C6-O7 -31°; C5-C6-O7-H18 -49°; C5-C6-C8-Br9 -61° | 10.8
5: C4-C5-C6-O7 142°; C5-C6-O7-H18 -173°; C5-C6-C8-Br9 68° | 12.2

**C=C(CO/C=C/CF)C(F)F**

1: C1-C2-C3-O4 2°; C2-C3-O4-C5 -180°; C3-O4-C5-C6 1°; C5-C6-C7-F8 113°; C1-C2-C9-F10 122° | 0.0
2: C1-C2-C3-O4 135°; C2-C3-O4-C5 -75°; C3-O4-C5-C6 0°; C5-C6-C7-F8 -113°; C1-C2-C9-F10 4° | 5.0
3: C1-C2-C3-O4 0°; C2-C3-O4-C5 -180°; C3-O4-C5-C6 0°; C5-C6-C7-F8 1°; C1-C2-C9-F10 122° | 5.8
4: C1-C2-C3-O4 6°; C2-C3-O4-C5 79°; C3-O4-C5-C6 -172°; C5-C6-C7-F8 111°; C1-C2-C9-F10 125° | 6.5
5: C1-C2-C3-O4 108°; C2-C3-O4-C5 178°; C3-O4-C5-C6 2°; C5-C6-C7-F8 113°; C1-C2-C9-F10 123° | 8.2

**C=C(CO/C=C\CF)C(F)F**

1: C1-C2-C3-O4 127°; C2-C3-O4-C5 -67°; C3-O4-C5-C6 157°; C5-C6-C7-F8 -117°; C1-C2-C9-F10 6° | 0.0
2: C1-C2-C3-O4 0°; C2-C3-O4-C5 -179°; C3-O4-C5-C6 -166°; C5-C6-C7-F8 126°; C1-C2-C9-F10 121° | 1.6
3: C1-C2-C3-O4 123°; C2-C3-O4-C5 -72°; C3-O4-C5-C6 -172°; C5-C6-C7-F8 120°; C1-C2-C9-F10 2° | 2.3
4: C1-C2-C3-O4 124°; C2-C3-O4-C5 168°; C3-O4-C5-C6 160°; C5-C6-C7-F8 -124°; C1-C2-C9-F10 124° | 2.6
5: C1-C2-C3-O4 109°; C2-C3-O4-C5 -72°; C3-O4-C5-C6 149°; C5-C6-C7-F8 -132°; C1-C2-C9-F10 124° | 5.8

**CB(C)C[S@@](C)=O**

1: C1-B2-C4-S5 116°; B2-C4-S5-C6 -163° | 0.0
2: C1-B2-C4-S5 164°; B2-C4-S5-C6 -174° | 0.2
3: C1-B2-C4-S5 171°; B2-C4-S5-C6 -175° | 0.5
4: C1-B2-C4-S5 97°; B2-C4-S5-C6 -64° | 3.1
5: C1-B2-C4-S5 52°; B2-C4-S5-C6 62° | 3.1

18
CB(C)C[S@@](C)=O conformer 1, 0.0 kJ/mol
C -1.921 1.168 -0.499
B -0.494 0.629 -0.812
C -0.084 0.190 -2.257
C 0.547 0.480 0.381
S 0.878 -1.285 0.517
C 1.591 -1.274 2.164
O -0.456 -1.930 0.643
H -2.417 0.350 0.041
H -2.526 1.410 -1.371
H -1.918 2.015 0.190
H -0.823 -0.509 -2.655
H 0.904 -0.258 -2.351
H -0.129 1.066 -2.912
H 0.179 0.834 1.346
H 1.499 0.963 0.141
H 1.826 -2.305 2.417
H 2.495 -0.669 2.164
H 0.849 -0.876 2.854

18
CB(C)C[S@@](C)=O conformer 2, 0.2 kJ/mol
C 2.065 1.338 -0.522
B 0.687 0.929 0.099
C 0.131 1.648 1.368
C -0.115 -0.254 -0.586
S -1.420 -0.941 0.435
C -1.883 -2.286 -0.659
O -0.747 -1.569 1.602
H 2.129 2.419 -0.658
H 2.324 0.843 -1.457
H 2.840 1.093 0.212
H 0.671 2.553 1.641
H -0.934 1.874 1.287
H 0.205 0.935 2.197
H -0.574 0.139 -1.503
H 0.550 -1.072 -0.878
H -2.264 -1.881 -1.595
H -2.658 -2.857 -0.154
H -1.007 -2.910 -0.827

18
CB(C)C[S@@](C)=O conformer 3, 0.5 kJ/mol
C -0.043 2.379 -0.846
B 0.404 1.080 -0.093
C 1.806 0.986 0.585
C -0.623 -0.125 -0.026
S 0.059 -1.646 0.640
C -1.380 -2.682 0.363
O 1.088 -2.100 -0.330
H -1.014 2.328 -1.336
H -0.059 3.210 -0.133
H 0.711 2.656 -1.588
H 1.733 0.626 1.615
H 2.373 1.915 0.573
H 2.380 0.214 0.062
H -1.469 0.176 0.604
H -1.022 -0.348 -1.021
H -2.216 -2.313 0.956
H -1.613 -2.669 -0.700
H -1.115 -3.688 0.676

18
CB(C)C[S@@](C)=O conformer 4, 3.1 kJ/mol
C 0.362 0.746 -1.637
B -0.031 -0.498 -0.768
C -1.342 -1.289 -1.045
C 0.872 -0.951 0.453
S 0.259 -0.307 2.042
C 0.485 1.448 1.711
O -1.206 -0.532 2.101
H -0.489 1.421 -1.759
H 1.222 1.316 -1.291
H 0.583 0.385 -2.648
H -1.198 -2.370 -1.011
H -1.995 -1.065 -0.189
H -1.862 -1.021 -1.963
H 0.861 -2.031 0.610
H 1.911 -0.617 0.397
H 1.533 1.648 1.494
H -0.152 1.753 0.885
H 0.187 1.966 2.619

**CC(=O)CCC(=O)O[C@@H](C)CCc1ccccc1**

1: C1-C2-C4-C5 147°; C2-C4-C5-C6 -66°; C4-C5-C6-O7 3°; C5-C6-O8-C9 177°; C6-O8-C9-C10 106° | 0.0
2: C1-C2-C4-C5 150°; C2-C4-C5-C6 -67°; C4-C5-C6-O7 0°; C5-C6-O8-C9 176°; C6-O8-C9-C10 162° | 1.2
3: C1-C2-C4-C5 159°; C2-C4-C5-C6 -65°; C4-C5-C6-O7 -10°; C5-C6-O8-C9 -179°; C6-O8-C9-C10 82° | 3.1
4: C1-C2-C4-C5 175°; C2-C4-C5-C6 -60°; C4-C5-C6-O7 155°; C5-C6-O8-C9 -180°; C6-O8-C9-C10 81° | 6.8
5: C1-C2-C4-C5 -163°; C2-C4-C5-C6 64°; C4-C5-C6-O7 17°; C5-C6-O8-C9 -179°; C6-O8-C9-C10 83° | 7.3